Calculated bonds broken and formed (isolated molecules, 298.15 K, bond dissociation enthalpies in kJ/mol, machine-learned potential, ±2 kJ/mol)

C=Cc1cc(C(C)=O)on1 + F -> C=Cc1cc(F)on1 + CC=O; broken C-C in C=Cc1cc(C(C)=O)on1 432, F-H in F 570; formed C-F in C=Cc1cc(F)on1 541, C-H in CC=O 373; ΔH 1002 - 914 = 88 kJ/mol